Enthalpies of homolysis (calculated, gas phase, 298.15 K, some bonds left out, from a machine-learned potential, ±2 kJ/mol)

CC(=O)C1(C)CC(OCCC(N)=O)SCC1N

bond: radicals formed | enthalpy of homolysis (kJ/mol)
- N-H: CC(=O)C1(C)CC(OCCC([NH])=O)SCC1N + hydrogen atom ([H]) | 472
- C-N: CC(=O)C1(C)CC(OCC[C]=O)SCC1N + amino radical ([NH2]) | 430
- N-H: CC(=O)C1(C)CC(OCCC(N)=O)SCC1[NH] + hydrogen atom ([H]) | 423
- C-H: [CH2]C1(C(C)=O)CC(OCCC(N)=O)SCC1N + hydrogen atom ([H]) | 422
- C-H: CC(=O)C1(C)[CH]C(OCCC(N)=O)SCC1N + hydrogen atom ([H]) | 419
- C-H: CC(=O)C1(C)CC(OC[CH]C(N)=O)SCC1N + hydrogen atom ([H]) | 407
- C-H: CC(=O)C1(C)CC(O[CH]CC(N)=O)SCC1N + hydrogen atom ([H]) | 402
- C-H: [CH2]C(=O)C1(C)CC(OCCC(N)=O)SCC1N + hydrogen atom ([H]) | 400
- C-H: CC(=O)C1(C)CC(OCCC(N)=O)S[CH]C1N + hydrogen atom ([H]) | 395
- C-H: CC(=O)C1(C)C[C](OCCC(N)=O)SCC1N + hydrogen atom ([H]) | 394
- C-C: [CH2]COC1CC(C)(C(C)=O)C(N)CS1 + N[C]=O | 385
- C-H: CC(=O)C1(C)CC(OCCC(N)=O)SC[C]1N + hydrogen atom ([H]) | 376
- C-C: [CH2]OC1CC(C)(C(C)=O)C(N)CS1 + [CH2]C(N)=O | 370
- C-N: CC(=O)C1(C)[CH]CSC(OCCC(N)=O)C1 + amino radical ([NH2]) | 358
- C-O: CC(=O)C1(C)CC([O])SCC1N + [CH2]CC(N)=O | 349
- C-O: CC(=O)C1(C)C[CH]SCC1N + NC(=O)CC[O] | 346
- C-C: methyl radical ([CH3]) + CC1([C]=O)CC(OCCC(N)=O)SCC1N | 343
- C-C: acetyl radical (C[C]=O) + C[C]1CC(OCCC(N)=O)SCC1N | 333
- C-C: CC(=O)[C]1CC(OCCC(N)=O)SCC1N + methyl radical ([CH3]) | 322

O=C(O)C1CN(C(F)(F)F)CCO1

- C-F: O=C(O)C1CN([C](F)F)CCO1 + fluorine atom ([F]) | 524
- O-H: [O]C(=O)C1CN(C(F)(F)F)CCO1 + hydrogen atom ([H]) | 465
- C-O: O=[C]C1CN(C(F)(F)F)CCO1 + hydroxyl radical ([OH]) | 458
- C-H: O=C(O)C1CN(C(F)(F)F)C[CH]O1 + hydrogen atom ([H]) | 414
- C-H: O=C(O)C1CN(C(F)(F)F)[CH]CO1 + hydrogen atom ([H]) | 409
- C-H: O=C(O)C1[CH]N(C(F)(F)F)CCO1 + hydrogen atom ([H]) | 404
- C-N: O=C(O)C1C[N]CCO1 + F[C](F)F | 404
- C-C: O=[C]O + FC(F)(F)N1C[CH]OCC1 | 369

c1ncc(CCC2CCCNCO2)cn1

- C-H: [c]1ncc(CCC2CCCNCO2)cn1 + hydrogen atom ([H]) | 454
- C-H: [c]1ncncc1CCC1CCCNCO1 + hydrogen atom ([H]) | 441
- C-C: [c]1cncnc1 + [CH2]CC1CCCNCO1 | 438
- C-H: [CH](Cc1cncnc1)C1CCCNCO1 + hydrogen atom ([H]) | 417
- C-H: [CH]1NCCCC(CCc2cncnc2)O1 + hydrogen atom ([H]) | 409
- C-H: [CH]1CCNCOC1CCc1cncnc1 + hydrogen atom ([H]) | 404
- C-H: [CH]1CNCOC(CCc2cncnc2)C1 + hydrogen atom ([H]) | 401
- N-H: c1ncc(CCC2CCC[N]CO2)cn1 + hydrogen atom ([H]) | 395
- C-H: c1ncc(CC[C]2CCCNCO2)cn1 + hydrogen atom ([H]) | 391
- C-H: [CH]1CCC(CCc2cncnc2)OCN1 + hydrogen atom ([H]) | 386
- C-H: [CH](CC1CCCNCO1)c1cncnc1 + hydrogen atom ([H]) | 371
- C-C: [CH2]Cc1cncnc1 + [CH]1CCCNCO1 | 361
- C-C: [CH2]c1cncnc1 + [CH2]C1CCCNCO1 | 332

NC(Br)CCc1ccc(F)cc1

- C-F: NC(Br)CCc1cc[c]cc1 + fluorine atom ([F]) | 530
- C-H: NC(Br)CCc1c[c]c(F)cc1 + hydrogen atom ([H]) | 482
- C-H: NC(Br)CCc1[c]cc(F)cc1 + hydrogen atom ([H]) | 471
- C-C: [CH2]CC(N)Br + Fc1cc[c]cc1 | 437
- N-H: [NH]C(Br)CCc1ccc(F)cc1 + hydrogen atom ([H]) | 434
- C-H: N[C](Br)CCc1ccc(F)cc1 + hydrogen atom ([H]) | 400
- C-N: amino radical ([NH2]) + Fc1ccc(CC[CH]Br)cc1 | 380
- C-C: N[CH]Br + [CH2]Cc1ccc(F)cc1 | 378
- C-H: NC(Br)C[CH]c1ccc(F)cc1 + hydrogen atom ([H]) | 370
- C-Br: N[CH]CCc1ccc(F)cc1 + bromine atom ([Br]) | 293

CP(C)C1(S(=O)(=O)NCCCc2nnon2)CCNCN1

- C-C: [CH2]CCNS(=O)(=O)C1(P(C)C)CCNCN1 + [c]1nnon1 | 488
- N-H: CP(C)C1(S(=O)(=O)[N]CCCc2nnon2)CCNCN1 + hydrogen atom ([H]) | 426
- C-H: CP(C)C1(S(=O)(=O)NC[CH]Cc2nnon2)CCNCN1 + hydrogen atom ([H]) | 417
- N-H: CP(C)C1(S(=O)(=O)NCCCc2nnon2)CC[N]CN1 + hydrogen atom ([H]) | 407
- C-H: [CH2]P(C)C1(S(=O)(=O)NCCCc2nnon2)CCNCN1 + hydrogen atom ([H]) | 406
- C-H: CP(C)C1(S(=O)(=O)N[CH]CCc2nnon2)CCNCN1 + hydrogen atom ([H]) | 395
- N-H: CP(C)C1(S(=O)(=O)NCCCc2nnon2)CCNC[N]1 + hydrogen atom ([H]) | 388
- C-H: CP(C)C1(S(=O)(=O)NCC[CH]c2nnon2)CCNCN1 + hydrogen atom ([H]) | 381
- C-H: CP(C)C1(S(=O)(=O)NCCCc2nnon2)CCN[CH]N1 + hydrogen atom ([H]) | 381
- C-N: CP(C)C1(S([NH])(=O)=O)CCNCN1 + [CH2]CCc1nnon1 | 378
- C-C: [CH2]NS(=O)(=O)C1(P(C)C)CCNCN1 + [CH2]Cc1nnon1 | 357
- C-C: [CH2]CNS(=O)(=O)C1(P(C)C)CCNCN1 + [CH2]c1nnon1 | 341
- C-P: methyl radical ([CH3]) + C[P]C1(S(=O)(=O)NCCCc2nnon2)CCNCN1 | 311
- C-S: CP(C)[C]1CCNCN1 + O=[S](=O)NCCCc1nnon1 | 261

C#CCOCOCC=C

- C-H: [C]#CCOCOCC=C + hydrogen atom ([H]) | 557
- C-C: [C]#C + [CH2]OCOCC=C | 503
- C-H: [CH]=CCOCOCC#C + hydrogen atom ([H]) | 466
- C-H: C#CCOCOC[C]=C + hydrogen atom ([H]) | 457
- C-H: C#CCO[CH]OCC=C + hydrogen atom ([H]) | 411
- C-C: C#CCOCO[CH2] + vinyl radical ([CH]=C) | 409
- C-O: C#CC[O] + [CH2]OCC=C | 377
- C-O: C#CCO[CH2] + C=CC[O] | 376
- C-H: C#C[CH]OCOCC=C + hydrogen atom ([H]) | 360
- C-H: C#CCOCO[CH]C=C + hydrogen atom ([H]) | 339
- C-O: C#C[CH2] + C=CCOC[O] | 299
- C-O: C#CCOC[O] + allyl radical ([CH2]C=C) | 292